Calculated positions (bohr), relaxed positions (bohr), forces (hartree/bohr, ±0.00018) and work on the way back, half of force times distance (hartree), a distorted molecule. Atoms in the order of the SMILES, hydrogens last

**CC(=O)O[C@H](C)C(C)(C)C**

atom,x (bohr),y (bohr),z (bohr),x0 (bohr),y0 (bohr),z0 (bohr),Fx (hartree/bohr),Fy (hartree/bohr),Fz (hartree/bohr),work (hartree)
C1,-1.955,-4.008,-4.796,-1.898,-4.069,-4.984,0.0316,-0.0273,-0.0904,0.0102
C2,0.152,-2.488,-3.830,0.152,-2.488,-3.830,0.0048,0.0109,0.0181,0.0000
O3,2.152,-2.013,-4.811,2.152,-2.013,-4.811,-0.0048,-0.0035,-0.0024,0.0000
O4,-0.537,-1.658,-1.532,-0.537,-1.658,-1.532,0.0064,0.0068,0.0073,0.0000
C5,1.281,-0.108,-0.196,1.281,-0.108,-0.196,-0.0010,0.0003,0.0006,0.0000
C6,3.123,-1.844,1.141,3.123,-1.844,1.141,-0.0001,0.0001,-0.0001,0.0000
C7,-0.233,1.699,1.492,-0.233,1.699,1.492,0.0009,0.0001,0.0001,0.0000
C8,-1.827,0.273,3.429,-1.827,0.273,3.429,-0.0002,-0.0005,-0.0004,0.0000
C9,-1.960,3.295,-0.184,-1.960,3.295,-0.184,-0.0004,-0.0003,0.0000,0.0000
C10,1.611,3.456,2.855,1.611,3.456,2.855,-0.0003,0.0006,-0.0002,0.0000
H11,-3.636,-2.977,-5.104,-3.636,-2.977,-5.104,-0.0179,0.0128,0.0054,0.0000
H12,-1.315,-4.683,-6.849,-1.315,-4.683,-6.849,-0.0146,0.0135,0.0428,0.0000
H13,-2.267,-5.699,-3.786,-2.267,-5.699,-3.786,-0.0050,-0.0137,0.0183,0.0000
H14,2.292,1.006,-1.606,2.292,1.006,-1.606,0.0000,0.0001,0.0001,0.0000
H15,2.145,-3.071,2.471,2.145,-3.071,2.471,-0.0001,0.0000,0.0000,0.0000
H16,4.545,-0.763,2.159,4.545,-0.763,2.159,0.0002,0.0001,0.0000,0.0000
H17,4.087,-3.010,-0.250,4.087,-3.010,-0.250,0.0001,-0.0001,0.0001,0.0000
H18,-0.652,-0.783,4.750,-0.652,-0.783,4.750,-0.0001,0.0001,0.0000,0.0000
H19,-2.951,1.609,4.522,-2.951,1.609,4.522,-0.0001,0.0001,0.0001,0.0000
H20,-3.111,-1.043,2.502,-3.111,-1.043,2.502,0.0002,0.0002,0.0002,0.0000
H21,-3.343,2.120,-1.155,-3.343,2.120,-1.155,0.0001,0.0001,0.0000,0.0000
H22,-2.977,4.676,0.958,-2.977,4.676,0.958,0.0000,0.0001,0.0000,0.0000
H23,-0.868,4.319,-1.603,-0.868,4.319,-1.603,0.0001,0.0000,0.0000,0.0000
H24,2.860,4.408,1.516,2.860,4.408,1.516,-0.0002,-0.0002,0.0003,0.0000
H25,0.560,4.903,3.879,0.560,4.903,3.879,0.0002,-0.0002,-0.0001,0.0000
H26,2.772,2.443,4.219,2.772,2.443,4.219,0.0001,-0.0001,0.0000,0.0000

Sum of the work: 0.0102 hartree. Energy above the relaxed shape: 0.0111 hartree